Computed forces (±0.014 nN), one bond to hydrogen stretched or pressed. Atoms in the order of the SMILES, hydrogens last

molecule                          bond     relaxed length (pm)  length (pm)  force on H, away from its neighbour (nN)  energy above the relaxed shape (zJ)
C=CO[C@@H](/C=C/C(=O)OC)C(C)(C)C  C10–H21  108.8                95.7         10.354                                    59
C=CO[C@@H](/C=C\CN)C(=O)OC        C7–H19   109.4                131.3        -5.929                                    80